## Enthalpies of homolysis of COC1C=CCC1, calculated (isolated molecules, 298.15 K, ±0.4 kcal/mol)

{"bond": "C-O", "radicals_formed": "methyl radical, [CH3] + [O]C1C=CCC1", "enthalpy_of_homolysis_kcal_per_mol": 83.3}
{"bond": "C-O", "radicals_formed": "methoxy radical, C[O] + [CH]1C=CCC1", "enthalpy_of_homolysis_kcal_per_mol": 71.0}
{"bond": "C-H", "radicals_formed": "[CH2]OC1C=CCC1 + hydrogen atom, [H]", "enthalpy_of_homolysis_kcal_per_mol": 95.5}
{"bond": "C-H", "radicals_formed": "CO[C]1C=CCC1 + hydrogen atom, [H]", "enthalpy_of_homolysis_kcal_per_mol": 80.8}
{"bond": "C-H", "radicals_formed": "COC1[C]=CCC1 + hydrogen atom, [H]", "enthalpy_of_homolysis_kcal_per_mol": 113.6}
{"bond": "C-H", "radicals_formed": "COC1C=[C]CC1 + hydrogen atom, [H]", "enthalpy_of_homolysis_kcal_per_mol": 113.1}
{"bond": "C-H", "radicals_formed": "COC1C=C[CH]C1 + hydrogen atom, [H]", "enthalpy_of_homolysis_kcal_per_mol": 85.1}
{"bond": "C-H", "radicals_formed": "COC1[CH]CC=C1 + hydrogen atom, [H]", "enthalpy_of_homolysis_kcal_per_mol": 97.9}